Reaction enthalpies from bond strengths (calculated, isolated molecules, 298.15 K, bond dissociation enthalpies in kcal/mol, ±0.6 kcal/mol)

C#CC1CC(=O)N(S(C)(=O)=O)C1 + N → CS(N)(=O)=O + C#CC1CNC(=O)C1: ΔH -2.5 kcal/mol
  broken: S-N in C#CC1CC(=O)N(S(C)(=O)=O)C1 76.9, N-H in N 107.2
  formed: S-N in CS(N)(=O)=O 78.4, N-H in C#CC1CNC(=O)C1 108.2